**Tautomeric equilibria, computed (isolated molecules, 298.15 K, from a machine-learned potential, ±0.4 kcal/mol)**

tautomer A,tautomer B,ΔH (A to B) (kcal/mol),ΔG (A to B) (kcal/mol),B at equilibrium (%)
NC(=O)c1ccc([N+](=O)[O-])s1,N=C(O)c1ccc([N+](=O)[O-])s1,11.4,11.8,<1
2-carbamoylthiophene (NC(=O)c1cccs1),N=C(O)c1cccs1,11.3,11.7,<1
NCc1ccc(CC(=O)O)s1,NCc1ccc(C=C(O)O)s1,19.5,19.8,<1
NCc1ccc(N)s1,N=C1CC=C(CN)S1,7.0,7.1,<1
Nc1ccc(Cc2ccccc2)s1,N=C1CC=C(Cc2ccccc2)S1,6.5,6.4,<1
Nc1ccc(F)s1,N=C1CC=C(F)S1,5.0,4.9,<1
Oc1ccc(-c2ccccc2)s1,O=C1CC=C(c2ccccc2)S1,-5.0,-5.0,>99
Oc1ccc(Br)s1,O=C1CC=C(Br)S1,-5.9,-5.9,>99
Oc1ccc(C2CC2)s1,O=C1CC=C(C2CC2)S1,-6.2,-6.2,>99
Oc1ccc(Cc2ccccc2)s1,O=C1CC=C(Cc2ccccc2)S1,-6.8,-6.8,>99
Oc1ccc(Cl)s1,O=C1CC=C(Cl)S1,-6.2,-6.2,>99